# Computed conformers of N#C/C=C\C=C\[N+](=O)[O-] (isolated molecules, atoms numbered as in the SMILES, hydrogens last, from a machine-learned potential, ±0.004 eV)

| conformer | shape | energy above the lowest (eV) |
| --- | --- | --- |
| 1 | C3-C4-C5-C6 -180°; C5-C6-N7-O8 0° | 0.000 |
| 2 | C3-C4-C5-C6 -8°; C5-C6-N7-O8 -2° | 0.120 |